## Electron affinities of radicals (computed, isolated molecules, 298.15 K, machine-learned potential, ±0.5 kcal/mol)

radical	anion	electron affinity (kcal/mol)
CC(C)CC(C)(C)C[NH]	CC(C)CC(C)(C)C[NH-]	20.8
CC(C)C(C)(C)[CH]S(C)(=O)=O	CC(C)C(C)(C)[CH-]S(C)(=O)=O	46.9
CC(C)CC(C)(C)C[O]	CC(C)CC(C)(C)C[O-]	47.0
[CH2]S(=O)(=O)CC(C)(C)C(C)C	[CH2-]S(=O)(=O)CC(C)(C)C(C)C	53.1
CC(C)CC(C)(C)C([NH])=O	CC(C)CC(C)(C)C([NH-])=O	67.8
CC(C)CC(C)(C)C([O])=O	CC(C)CC(C)(C)C(=O)[O-]	79.4